## Geometry (calculated, isolated molecules, Å, at the energy minimum)

21
C8H10O3
O 0.2964 -1.0956 0.5485
H 1.0896 -1.6232 -1.2917
H -1.6802 -0.3218 1.9237
H 0.6977 0.6319 -1.5271
H 1.3039 -3.4618 0.3478
H 2.8902 -2.9571 -0.2538
H -2.5666 3.1614 -0.4418
C -2.2406 1.4522 0.8348
O 2.5185 -2.3958 1.6485
C -0.9020 1.9652 -1.0811
H 1.7826 -2.0431 2.1547
C 2.0356 -2.6493 0.3457
H 2.1277 -0.5947 -0.2666
C -0.1150 0.8381 -0.8497
C -1.9645 2.2833 -0.2497
C 1.4133 -1.4211 -0.2670
H -1.1729 3.4619 -2.2259
H -3.0676 1.6905 1.4882
C -1.4745 0.3293 1.0877
C -0.4075 0.0266 0.2384
O -0.5641 2.7231 -2.1637

Structure: OCCOc1cccc(O)c1

34
C14H15N3OS
H 0.0647 1.6701 0.4769
C 0.9167 1.8794 -0.1676
H 3.8162 1.8123 -1.0408
C 2.2417 1.3406 0.4389
C 0.7012 0.2796 -3.3964
S 0.9467 0.2808 2.7009
H -1.2461 -0.1346 4.2863
C -1.0475 -0.6929 0.9495
H 3.8149 0.1252 -0.5257
N -0.0045 0.9065 -2.4761
H -1.5736 -0.3279 -1.6843
O -3.7918 -2.3608 -0.7128
H 1.6079 -0.7311 0.6326
C -2.3449 -1.1667 0.7344
C -0.6463 -0.3238 2.2329
H -2.5886 -1.3744 -2.5819
C 2.1388 0.6992 -1.8005
C 0.9080 1.1700 -1.4825
H 0.3174 -0.1036 -4.3260
H -4.2291 -1.6556 1.5973
C -3.2403 -1.2688 1.7932
H 2.7205 -0.3252 -3.5878
H 0.9607 2.9617 -0.3057
C -2.8449 -0.8828 3.0676
C -1.5583 -0.4177 3.2898
H 2.9585 -0.2843 1.6565
C 3.1726 0.9744 -0.7647
H -3.5361 -0.9542 3.8954
C 2.0078 0.0690 1.2565
H 2.7105 2.0846 1.0818
C -2.8396 -1.6049 -0.6131
H -0.3607 -0.6339 0.1170
N -2.1672 -1.1441 -1.6990
N 2.0146 0.1336 -3.0426

Structure: NC(=O)c1cccc(SCC2Cc3nc[nH]c3C2)c1

21
C6H12F2Si
H -3.1361 -0.9321 -1.2908
Si -1.8741 -0.1847 -1.1215
H -3.0727 2.0832 -1.4450
C -2.3677 1.6254 -0.7495
C -0.8565 -0.8482 0.2918
H 0.2641 0.9328 0.7717
C 1.4850 -0.6992 1.5081
C 0.4544 -0.1109 0.5167
H 1.4178 -1.7879 1.5269
H 2.9463 0.7734 0.8120
F -1.2562 2.4322 -0.7210
H 1.5998 0.6365 -1.2976
H 3.4624 -0.8752 0.4147
H 1.4994 -1.1266 -1.1092
H 1.4830 -0.3226 2.5288
C 1.5477 -0.1757 -0.5754
H -1.4738 -0.8160 1.1942
H -0.6516 -1.9054 0.0932
C 2.6015 -0.2260 0.5523
F -2.9365 1.6960 0.4993
H -1.1365 -0.1691 -2.4001

Structure: FC(F)[SiH2]CC1CCC1

49
C17H27N5
H -1.7362 -0.5754 2.1249
H -0.2224 1.4921 2.2451
C 0.6037 2.5792 0.5779
H -3.3744 -3.3808 0.3646
H -4.7818 -0.7346 -0.0034
H 2.6079 3.8710 -0.8960
H 1.4836 2.8953 1.1405
H -3.5221 0.9506 -0.9856
H -0.8972 0.5234 -0.5677
C -2.7871 -2.6893 0.9676
H -0.0225 -1.7919 -0.0688
C -1.4850 -0.7006 1.0608
H -1.0382 -3.8560 0.3405
H 1.4083 4.2190 -2.1635
C 3.4337 0.0867 0.2327
H 2.5470 -1.2980 -2.1863
H 0.1085 2.2290 -1.4915
N 2.6344 -1.7909 -1.3171
C 1.8935 3.4330 -1.5898
C -2.7128 -1.2879 0.3732
H 0.3533 -1.7724 1.6471
C 0.0573 1.2945 1.2056
N -3.6116 0.9872 0.0227
H -2.2169 2.5169 0.1129
N 3.1052 -2.2623 0.7667
H -1.1160 -3.5864 2.0643
N 2.7056 -3.4226 0.1452
C 2.4419 -3.1182 -1.0976
C 3.0470 -1.2905 -0.1154
H -2.5802 1.7517 1.6508
H 2.1185 -3.8069 -1.8572
H 3.5993 2.2726 -2.5373
N 3.0351 1.2027 -0.2311
C 2.5256 2.2578 -2.3672
C -2.3897 1.5515 0.5904
H -2.4781 -1.3722 -0.6979
H -4.1664 -0.2755 1.5798
C -3.9023 -0.3585 0.5205
H 2.0036 2.0674 -3.3040
H -3.2561 -2.6364 1.9531
H 0.8643 0.5595 1.2465
C -1.3044 -3.1210 1.0987
C -1.1382 0.6659 0.4946
H -0.1271 3.3885 0.6542
C 2.0250 1.3009 -1.2547
C -0.4651 -1.8297 0.9321
H 4.1500 0.1112 1.0486
C 0.9932 2.4032 -0.8744
H 1.5862 0.3474 -1.5554

Structure: C(=N/[C@@H]1CC[C@@H]1CC[C@@H]1CNC[C@@H]2CCC[C@@H]12)/c1nnc[nH]1

49
C17H27N5
N 2.1005 3.6394 -0.9657
H -0.3912 -5.2696 1.4861
C -2.2162 -2.3414 -0.8704
N -0.2692 2.3039 -3.3739
C 1.1064 2.0637 0.8783
H -2.0844 -0.8566 -2.2689
H -0.7340 -5.0627 -0.2153
H 2.5293 4.5847 2.0218
C 1.7264 2.4728 2.2366
H 0.1895 -1.5137 -1.6085
C 0.2700 -3.3391 0.6645
H -0.5440 -1.9793 2.1120
H 2.8955 1.0025 0.3645
H 1.4947 -0.5233 1.7859
H -2.9093 2.0111 -1.5864
C 1.8191 0.9044 0.1999
H -2.9013 -4.4882 0.6019
H 1.1165 -3.4538 1.3399
H -0.1775 0.2038 -1.5344
C -2.0834 -3.9458 1.0780
C 0.1129 2.8331 -2.2305
H 1.6816 0.9592 -0.8814
C -2.0006 -2.4881 0.6315
C -0.7021 -4.5405 0.7401
C -0.1206 -0.7735 0.3963
C 2.4743 3.6195 1.5243
H -3.2656 -2.5190 -1.1077
C 1.4720 3.3419 -2.0334
H 2.0041 3.4428 -2.9747
C 1.3441 -0.4598 0.7031
H 0.6819 -3.2495 -0.3410
H 0.6702 4.1902 0.4574
H -0.9255 3.1167 -0.3947
C -0.4293 -0.7600 -1.0959
H -2.2522 -3.9811 2.1555
N -0.9268 2.8010 -1.3467
N -1.5757 1.9019 -3.2360
N -1.8545 -0.9938 -1.2930
H 0.0363 1.8632 0.9137
H 3.4721 3.3215 1.2085
H -0.7532 0.0006 0.8426
H 1.9750 -1.2345 0.2601
C -0.5677 -2.0968 1.0231
H 0.9777 2.8386 2.9373
H -2.7284 -1.8540 1.1416
H 2.3329 1.7170 2.7321
C -1.9463 2.2118 -2.0192
H -1.6259 -3.1061 -1.4003
C 1.5018 3.4850 0.3410

Structure: C(=N/[C@@H]1CC[C@@H]1CC[C@H]1CNC[C@H]2CCC[C@H]21)/c1nnc[nH]1

49
C17H27N5
C 0.8241 -0.7687 0.7083
N -4.3700 -2.4597 1.3279
H -4.1554 0.3453 2.1406
C -3.9825 -2.5881 0.0246
C 2.4131 1.7187 -1.8690
H 4.1392 2.9983 -2.3092
H 5.1629 1.6083 -0.6616
C 1.7507 -1.1042 -1.5980
H 0.1880 -1.6418 0.5297
H 2.6673 -1.5115 -1.1601
H 3.1317 1.1324 1.3420
H -3.6835 1.3532 0.7633
C 4.2433 2.0743 -0.3099
C -2.3091 -0.3157 0.9549
C -3.1819 -1.6679 -0.7845
H -2.1998 -1.1973 1.5997
H 3.6997 0.0090 0.1289
N -2.4638 -0.6736 -0.4353
H 3.2071 1.0035 -3.7448
H 1.3735 1.9391 -0.0187
H 1.5742 2.1866 -2.3922
C 1.1110 -0.1026 -0.6353
H -2.1082 2.4357 2.3785
C 0.1513 0.1321 1.7430
N 2.0998 -0.5472 -2.8997
C -3.3086 0.7070 1.5552
H 1.2506 -0.2620 -3.3748
H -0.0096 -0.4414 2.6613
H -1.0612 1.3376 0.4134
H 3.9216 0.2453 -2.3351
N -5.2013 -4.3192 0.5165
C 3.2845 1.0076 0.2705
C 3.4835 2.7356 -1.4780
H 1.7591 -1.1523 1.1262
C -2.1238 1.3518 2.3032
H -5.5958 -3.7556 2.5247
H -4.1832 -1.6892 1.9424
H 4.5315 2.8098 0.4391
H 1.0734 -1.9464 -1.7487
H -3.2357 -1.9059 -1.8424
H 0.8127 0.9604 2.0116
H 0.1540 0.1878 -1.0838
C -5.1276 -3.5572 1.5776
H -1.9942 0.9219 3.2967
C -1.1792 0.6835 1.2797
N -4.4805 -3.6995 -0.4737
C 2.9778 0.6079 -2.7543
C 1.9665 1.1599 -0.5109
H 3.0025 3.6545 -1.1391

Structure: C(=N/[C@@H]1CC[C@H]1CC[C@@H]1CNC[C@@H]2CCC[C@H]12)/c1nnc[nH]1